Reaction enthalpies from bond strengths (calculated, isolated molecules, 298.15 K, bond dissociation enthalpies in kcal/mol, ±0.5 kcal/mol)

NCC1CCCC(O)O1 + F (hydrogen fluoride) → NCF + OC1CCCCO1: ΔH 8.4 kcal/mol
  broken: C-C in NCC1CCCC(O)O1 82.4, F-H in F (hydrogen fluoride) 136.3
  formed: C-F in NCF 113.6, C-H in OC1CCCCO1 96.7

NCC1CCCC(S)O1 + Cl (hydrogen chloride) → NCCl + SC1CCCCO1: ΔH 6.5 kcal/mol
  broken: C-C in NCC1CCCC(S)O1 82.3, Cl-H in Cl (hydrogen chloride) 103.0
  formed: C-Cl in NCCl 81.9, C-H in SC1CCCCO1 96.9

O=C(O)C1CCCCO1 + OO (hydrogen peroxide) → O (water) + O=C(O)C1CCCC(O)O1: ΔH -71.6 kcal/mol
  broken: H-C in O=C(O)C1CCCCO1 97.2, O-O in OO (hydrogen peroxide) 50.1
  formed: H-O in O (water) 118.6, C-O in O=C(O)C1CCCC(O)O1 100.3

O=CC1CCCC(F)O1 + CCl (chloromethane) → C (methane) + O=CC1CCC(Cl)C(F)O1: ΔH -4.6 kcal/mol
  broken: H-C in O=CC1CCCC(F)O1 100.9, C-Cl in CCl (chloromethane) 83.6
  formed: H-C in C (methane) 104.7, C-Cl in O=CC1CCC(Cl)C(F)O1 84.4